## Electron affinities of radicals, calculated (isolated molecules, 298.15 K, machine-learned potential, ±0.03 eV)

radical,anion,electron affinity (eV)
CC(=O)[C]1CCCC1c1ccccc1,CC(=O)[C-]1CCCC1c1ccccc1,1.683
CS(=O)(=O)[C]1CCC=CC1C1CCC1,CS(=O)(=O)[C-]1CCC=CC1C1CCC1,1.922
[CH2]C(=O)C1CCCC1c1ccccc1,[CH2-]C(=O)C1CCCC1c1ccccc1,2.075
[CH2]S(=O)(=O)C1CCC=CC1C1CCC1,[CH2-]S(=O)(=O)C1CCC=CC1C1CCC1,2.262
C#Cc1cc(NC([CH2])=O)[nH]n1,C#Cc1cc(NC([CH2-])=O)[nH]n1,2.426
CC=C[C](C=O)c1ccc(C#N)cc1,CC=C[C-](C=O)c1ccc(C#N)cc1,2.573
O=C([N]Cc1ccccc1)NCc1ccccc1,O=C([N-]Cc1ccccc1)NCc1ccccc1,2.672
O=C(Nc1cc([S])no1)NC1CCNC1,O=C(Nc1cc([S-])no1)NC1CCNC1,3.028
[C]#Cc1cc(NC(C)=O)[nH]n1,[C-]#Cc1cc(NC(C)=O)[nH]n1,3.060
C#CC1=N[N]C(NC(C)=O)=C1,C#Cc1cc(NC(C)=O)[n-]n1,3.083
O=C([N]c1cc(S)no1)NC1CCNC1,O=C([N-]c1cc(S)no1)NC1CCNC1,3.085
C#Cc1cc([N]C(C)=O)[nH]n1,C#Cc1cc([N-]C(C)=O)[nH]n1,3.100
O=C([N]C1CCNC1)Nc1cc(S)no1,O=C([N-]C1CCNC1)Nc1cc(S)no1,3.430